Tautomers, computed (isolated molecules, 298.15 K, ±0.016 eV):

tautomer A: tautomer B; ΔH (A to B) (eV); ΔG (A to B) (eV)
CNS(=O)(=O)CC(=O)O: CNS(=O)(=O)C=C(O)O; 0.613; 0.638
C=C(C)CC(=O)N(C)C: C=C(C)C=C(O)N(C)C; 0.830; 0.883
CC=C=COC(C)=O: C=C(O)OC=C=CC; 1.122; 1.152
NC(=O)C1CN1: NC(O)=C1CN1; 1.703; 1.688
NC(=O)C1CN1: N=C(O)C1CN1; 0.558; 0.591
CC(=O)C=CCCl: C=C(O)C=CCCl; 0.415; 0.437
[C-]#[N+]CC(N)=O: [C-]#[N+]C=C(N)O; 0.788; 0.808
[C-]#[N+]CC(N)=O: [C-]#[N+]CC(=N)O; 0.530; 0.550
CC(=S)OCS(C)=O: C=C(S)OCS(C)=O; 0.565; 0.597
CC(=CN)C1CC1: CC(C=N)C1CC1; -0.018; -0.033
C=CC=CC(=O)C(C)=O: C=CC=CC(=O)C(=C)O; 0.203; 0.248
O=C1CCCCN1CO: OCN1CCCC=C1O; 1.029; 1.021
Cc1nnsc1C=NO: CC1=NNSC1=C=NO; 1.747; 1.706
Cc1nnsc1C=NO: Cc1nnsc1CN=O; 0.851; 0.811
Cc1nnsc1C=NO: CC1=NNSC1=CN=O; 1.224; 1.234
N#CCC=N: N#CC=CN; -0.279; -0.280